# Computed heats of reaction (isolated molecules, 298.15 K, ±0.6 kcal/mol)

reaction: reaction enthalpy (kcal/mol)
- C=C([SiH3])C=CCl + C (methane) → C=C[SiH3] + CC=CCl: 7.1
- C=C([SiH3])C=CCl + Cl (hydrogen chloride) → [SiH3]C(C=CCl)CCl: -10.9
- C=CC(=C)Br + [H][H] (hydrogen) → C=C(Br)CC: -28.1
- C=CC(=C)Br + Br (hydrogen bromide) → C=C(Br)CCBr: -14.3
- C=CC(=C)C(C)(C)C + Cl (hydrogen chloride) → C=CC(C)(Cl)C(C)(C)C: -14.1
- C=CC(=C)C(C)(C)C + Cl (hydrogen chloride) → C=C(C(C)Cl)C(C)(C)C: -13.9
- C=CC(=C)C(F)(F)F + Br (hydrogen bromide) → C=C(C(C)Br)C(F)(F)F: -14.1
- C=CC(=C)C(F)(F)F + O (water) → C=C(C(C)O)C(F)(F)F: -9.1
- C=CC(=C)C(F)F + C=C (ethylene) → FC(F)C1=CCCCC1: -43.7
- C=CC(=C)C(F)F + Cl (hydrogen chloride) → C=CC(CCl)C(F)F: -12.0
- C=CC(=C)C(N)=O + BrBr (bromine) → C=C(C(N)=O)C(Br)CBr: -26.6
- C=CC(=C)C(N)=O + O (water) → C=C(C(N)=O)C(C)O: -11.9
- C=CC(=C)C1CC1 + BrBr (bromine) → C=C(C(Br)CBr)C1CC1: -26.6
- C=CC(=C)C1CC1 + C=C (ethylene) → C1=C(C2CC2)CCCC1: -40.5
- C=CC(=C)C1CO1 + C=CC=C (1,3-butadiene) → C=CC1(C2CO2)CC=CCC1: -35.1
- C=CC(=C)C1CO1 + C (methane) → C=C (ethylene) + C=C(C)C1CO1 (isopropenyloxirane): 7.6